**Bonds broken and formed, computed (isolated molecules, 298.15 K, bond dissociation enthalpies in kJ/mol, machine-learned potential, ±2 kJ/mol)**

CCC(C)C(=O)OC + methane, C -> CCC(C)(C)C(=O)OC + hydrogen, [H][H]: ΔH 46.5 kJ/mol
  broken: C-H in CCC(C)C(=O)OC 381.0, C-H in methane, C 438.0
  formed: C-C in CCC(C)(C)C(=O)OC 337.1, H-H in hydrogen, [H][H] 435.4

CS(=O)(=O)COS(=O)(=O)O + hydrogen peroxide, OO -> O=S(=O)(O)O + CS(=O)(=O)COO: ΔH -11.1 kJ/mol
  broken: S-O in CS(=O)(=O)COS(=O)(=O)O 366.5, O-O in hydrogen peroxide, OO 209.5
  formed: S-O in O=S(=O)(O)O 389.2, O-O in CS(=O)(=O)COO 197.9

CC(=O)OCSCCO + hydrogen, [H][H] -> ethanol, CCO + CC(=O)OCS: ΔH -41.9 kJ/mol
  broken: C-S in CC(=O)OCSCCO 316.6, H-H in hydrogen, [H][H] 435.4
  formed: C-H in ethanol, CCO 426.3, S-H in CC(=O)OCS 367.6

C#CC1CCC(N(C)C)C1 + methane, C -> CC1CCC(N(C)C)C1 + acetylene, C#C: ΔH 28.8 kJ/mol
  broken: C-C in C#CC1CCC(N(C)C)C1 509.0, C-H in methane, C 438.0
  formed: C-C in CC1CCC(N(C)C)C1 361.0, C-H in acetylene, C#C 557.2